**Geometry, computed (isolated molecules, Å, at the energy minimum)**

18
C5H10O2S
H 3.211 1.544 -0.375
C -1.348 -1.212 -0.541
H -0.063 -2.082 1.016
H 0.191 0.539 1.834
H 1.489 1.979 -0.622
O 1.677 -0.777 -1.127
C -0.706 -1.220 0.845
H -0.637 -1.579 -1.276
O -0.631 0.980 0.011
H -1.506 0.571 -1.802
H 2.204 2.005 1.024
C 2.211 1.521 0.049
S 1.779 -0.207 0.242
H -2.601 0.565 -0.402
C -1.614 0.269 -0.764
C 0.066 0.095 0.844
H -2.260 -1.803 -0.585
H -1.462 -1.188 1.630

Structure: C[S@](=O)[C@@H]1CCCO1

16
C5H7F3O
C -0.387 1.064 -1.173
H -0.022 2.325 0.526
O -1.269 0.151 -0.516
H 0.192 0.541 -1.939
F -1.438 -2.600 -0.008
F 0.414 -2.038 -0.951
H 1.435 2.017 -0.431
C 0.742 0.308 0.754
H -1.200 -0.486 1.420
C 0.510 1.579 -0.063
H 0.926 0.499 1.807
F 0.379 -2.535 1.151
C -0.305 -1.924 0.172
C -0.562 -0.475 0.536
H -1.004 1.824 -1.644
H 1.588 -0.250 0.358

Structure: FC(F)(F)[C@H]1CCCO1